# Enthalpies of isomers, computed (isolated molecules, 298.15 K)

## C4H7F3N2O3S (±0.6 kcal/mol)

isomer: enthalpy above the lowest of these (kcal/mol)
- NC(=O)CS(=O)(=O)NCC(F)(F)F: 0.0
- NC(=O)CNS(=O)(=O)CC(F)(F)F: 2.5

## C10H15Cl (±0.2 kcal/mol)

- C=CC[C@H]1CCC=C[C@@H]1CCl: 0.0
- C=CC[C@H]1CCC=C[C@H]1CCl: 0.2

## C6H7F3O (±0.2 kcal/mol)

- C=C(/C=C/C)OC(F)(F)F: 0.0
- C=C(/C=C\C)OC(F)(F)F: 3.5

## C9H12O (±0.2 kcal/mol)

- CC#C[C@H]1O[C@@H]1C1CCC1: 0.0
- CC#C[C@H]1O[C@H]1C1CCC1: 0.5

## C15H18FN3O3S (±0.3 kcal/mol)

- CC(=O)[C@H]1[C@H](C(C)=O)CC[C@H]1C#CCNCOc1nnc(F)s1: 0.0
- CC(=O)[C@@H]1[C@H](C(C)=O)CC[C@H]1C#CCNCOc1nnc(F)s1: 3.0
- CC(=O)[C@H]1[C@H](C#CCNCOc2nnc(F)s2)CC[C@@H]1C(C)=O: 3.0
- CC(=O)[C@H]1[C@@H](C#CCNCOc2nnc(F)s2)CC[C@H]1C(C)=O: 4.3

## C12H18O2 (±0.2 kcal/mol)

- CC(=O)C[C@H]1CC[C@H](C2CCC2)C1=O: 0.0
- CC(=O)C[C@H]1CC[C@@H](C2CCC2)C1=O: 0.2

## C12H10N8O2 (±0.3 kcal/mol)

- NNc1ncc([N+](=O)[O-])n1/C=C\c1cccc2cnnnc12: 0.0
- NNc1ncc([N+](=O)[O-])n1/C=C/c1cccc2cnnnc12: 0.4

## C6H11NO (±0.18 kcal/mol)

- CC(C)/C=N/CC=O: 0.0
- CC(C)/C=N\CC=O: 3.0